Relaxed molecules, calculated positions (pm). Atoms in no particular order

20
C6H10N3P
C 160.3 125.8 94.1
H 191.6 2.1 -159.0
N 261.8 159.7 50.6
H 100.6 -61.4 -295.9
C -25.8 -34.3 62.2
C 40.4 44.9 285.1
H -173.0 -139.5 -266.7
H 127.2 -163.6 -153.3
H -258.5 -117.3 -114.1
H -38.4 275.2 187.5
N -71.4 193.6 137.5
C -160.6 -134.7 -158.6
C 25.8 85.7 143.8
P -48.3 4.5 -118.1
C 108.0 -61.7 -187.1
H -121.4 -230.2 -123.4
H -123.5 -59.2 103.7
N 50.5 10.9 395.1
H -86.2 218.9 40.4
H 40.7 -119.7 76.2

Bonds of each atom but hydrogen, with their lengths:
C1: N3 115.5, C13 148.9
N3: C1 115.5
C5: C13 154.0, P14 185.8, H17 109.0, H20 109.1
C6: C13 147.8, N18 115.6
N11: H10 101.2, C13 145.4, H19 101.4
C12: H7 108.9, H9 108.9, P14 183.4, H16 109.1
C13: C1 148.9, C5 154.0, C6 147.8, N11 145.4
P14: C5 185.8, C12 183.4, C15 183.2
C15: H2 108.9, H4 109.1, H8 109.1, P14 183.2
N18: C6 115.6

Triple bonds: C1#N3, C6#N18

SMILES: CP(C)CC(N)(C#N)C#N

Atoms in the order of the SMILES: C12, P14, C15, C5, C13, N11, C1, N3, C6, N18

20
C5H12O2Si
H 42.6 83.6 122.9
C 149.8 -88.0 -213.1
H 169.2 -41.7 -310.1
O 24.9 -47.7 -167.6
H 364.2 -73.3 -160.6
Si -43.8 -89.1 -22.9
C -134.7 10.1 220.2
H -144.3 93.0 290.4
H -136.6 256.9 97.1
C 263.3 -51.5 -121.1
H 31.9 -202.3 35.3
C -58.7 54.3 94.8
H -73.4 207.1 -60.1
H -180.6 -135.1 -55.7
H -235.6 -23.4 195.2
H -229.2 146.4 -4.1
O 247.8 -3.8 -11.7
H -84.2 -71.6 271.9
H 155.4 -196.7 -228.8
C -128.1 173.0 27.8

Bonds of each atom but hydrogen, with their lengths:
C2: H3 109.2, O4 138.9, C10 150.6, H19 110.0
O4: C2 138.9, Si6 165.4
Si6: O4 165.4, H11 148.1, C12 186.1, H14 148.0
C7: H8 109.1, C12 153.1, H15 109.2, H18 109.1
C10: C2 150.6, H5 110.5, O17 120.3
C12: H1 109.1, Si6 186.1, C7 153.1, C20 153.0
O17: C10 120.3
C20: H9 109.2, C12 153.0, H13 109.0, H16 109.3

Double bond: C10=O17

SMILES: CC(C)[SiH2]OCC=O

Atoms in the order of the SMILES: C20, C12, C7, Si6, O4, C2, C10, O17

24
C9H12O3
H -28.5 -265.1 -446.5
C -20.6 -167.5 -288.0
C 73.5 -0.6 341.1
C 3.7 25.6 209.7
O 24.9 -192.4 -412.1
C -16.5 -3.2 -99.6
H 122.3 167.0 -84.0
O -110.2 -230.2 -237.6
C -43.7 92.2 336.9
C 66.5 96.6 -23.4
H 153.7 -97.4 -192.5
C 56.5 -56.9 -221.4
H -209.5 97.1 -56.3
H -24.9 198.1 346.5
H -45.1 -86.0 -34.6
H 171.7 42.5 353.6
O -175.4 90.7 -254.5
H 74.4 21.8 -294.5
H 135.4 187.1 150.4
C 72.6 108.4 109.7
H -137.1 58.4 378.8
H 60.1 -97.7 386.1
C -145.1 66.2 -140.4
H -58.7 -54.4 172.6

Bonds of each atom but hydrogen, with their lengths:
C2: O5 134.5, O8 120.4, C12 150.4
C3: C4 151.1, C9 149.6, H16 108.0, H22 107.9
C4: C3 151.1, C9 151.2, C20 147.0, H24 108.0
O5: H1 96.5, C2 134.5
C6: C10 150.5, C12 151.8, H15 109.1, C23 151.7
O8: C2 120.4
C9: C3 149.6, C4 151.2, H14 108.0, H21 107.8
C10: C6 150.5, H7 108.4, C20 133.8
C12: C2 150.4, C6 151.8, H11 109.2, H18 108.9
O17: C23 120.6
C20: C4 147.0, C10 133.8, H19 108.6
C23: C6 151.7, H13 110.3, O17 120.6

Double bonds: C2=O8, C10=C20, O17=C23

SMILES: O=C[C@H](/C=C\C1CC1)CC(=O)O

Atoms in the order of the SMILES: O17, C23, C6, C10, C20, C4, C9, C3, C12, C2, O8, O5

28
C10H16O2
C 113.3 -87.4 -242.5
H 219.0 -111.9 -243.6
H 107.0 237.3 -65.1
H -99.3 3.7 312.9
C 230.6 255.6 102.1
H 287.9 337.4 61.2
H 12.3 -127.0 271.5
C -53.3 24.5 36.7
C -120.3 -216.8 46.7
C 130.3 199.6 33.1
H 64.1 -144.7 -163.5
C -90.4 -91.5 260.8
H -235.2 -49.2 109.8
H 82.5 63.0 189.4
O -233.7 45.7 -112.6
O 103.3 51.7 -219.5
C -30.0 95.1 -218.2
H -28.9 204.1 -223.4
H -155.2 -163.5 310.8
H 257.3 220.0 200.7
C -130.6 -80.1 114.6
H 68.6 -114.1 -338.7
H -17.1 -252.3 47.9
H -181.6 -289.9 99.3
H -154.6 -212.9 -56.7
C 52.4 90.2 88.8
H -85.0 58.6 -305.5
C -113.4 54.7 -96.7

Bonds of each atom but hydrogen, with their lengths:
C1: H2 108.5, H11 109.3, O16 141.3, H22 109.4
C5: H6 107.9, C10 134.0, H20 108.2
C8: C21 151.6, C26 134.9, C28 149.4
C9: C21 153.0, H23 109.1, H24 108.9, H25 109.0
C10: H3 107.7, C5 134.0, C26 145.4
C12: H4 108.9, H7 109.2, H19 109.0, C21 152.1
O15: C28 121.7
O16: C1 141.3, C17 140.2
C17: O16 140.2, H18 109.1, H27 109.4, C28 152.8
C21: C8 151.6, C9 153.0, C12 152.1, H13 109.2
C26: C8 134.9, C10 145.4, H14 108.5
C28: C8 149.4, O15 121.7, C17 152.8

Double bonds: C5=C10, C8=C26, O15=C28

SMILES: C=C/C=C(\C(=O)COC)C(C)C

Atoms in the order of the SMILES: C5, C10, C26, C8, C28, O15, C17, O16, C1, C21, C12, C9

23
C9H12O2
H -259.6 -396.7 131.9
H 8.4 348.9 -164.8
C -56.4 324.7 -80.3
H 196.9 186.0 112.9
O -56.0 32.6 46.0
C -248.0 -357.3 31.1
H 79.3 391.8 72.5
H 260.3 -34.8 -23.0
C 25.5 300.7 45.8
C -10.0 -241.6 2.3
C -116.2 -297.8 14.6
C 125.7 187.7 29.8
H -125.7 407.6 -66.7
H -262.9 -438.7 -39.5
C 156.3 -59.2 -6.5
H -114.4 236.3 -105.8
H 185.9 201.3 -60.6
H 176.3 -367.1 -47.5
H -325.1 -282.3 14.6
C 62.6 49.8 24.3
H -41.2 277.2 128.7
C 121.0 -188.9 -15.5
O 217.5 -280.4 -44.6

Bonds of each atom but hydrogen, with their lengths:
C3: H2 109.2, C9 152.3, H13 108.9, H16 108.8
O5: C20 121.8
C6: H1 108.8, C11 145.5, H14 108.8, H19 108.8
C9: C3 152.3, H7 109.1, C12 151.9, H21 109.0
C10: C11 120.8, C22 142.3
C11: C6 145.5, C10 120.8
C12: H4 109.4, C9 151.9, H17 109.5, C20 151.8
C15: H8 108.1, C20 147.0, C22 134.7
C20: O5 121.8, C12 151.8, C15 147.0
C22: C10 142.3, C15 134.7, O23 136.1
O23: H18 96.0, C22 136.1

Double bonds: O5=C20, C15=C22
Triple bond: C10#C11

SMILES: CC#C/C(O)=C\C(=O)CCC

Atoms in the order of the SMILES: C6, C11, C10, C22, O23, C15, C20, O5, C12, C9, C3

13
C4H5BrN2O
C -9.5 111.4 -12.2
H 7.4 -2.4 -185.4
C 4.2 -5.2 -77.1
H 31.6 -335.0 -70.0
N 26.3 -240.9 -104.7
H -16.7 202.2 -70.5
C -15.9 126.9 132.6
N -29.4 233.9 201.8
O 14.3 -160.4 105.7
H -8.5 37.0 193.0
C 15.0 -140.0 -14.4
H 24.0 -224.9 -203.4
Br -43.1 397.0 104.4

Bonds of each atom but hydrogen, with their lengths:
C1: C3 134.1, H6 108.1, C7 145.8
C3: C1 134.1, H2 108.4, C11 149.1
N5: H4 100.4, C11 135.9, H12 100.0
C7: C1 145.8, N8 128.1, H10 108.6
N8: C7 128.1, Br13 190.5
O9: C11 121.8
C11: C3 149.1, N5 135.9, O9 121.8
Br13: N8 190.5

Double bonds: C1=C3, C7=N8, O9=C11

SMILES: NC(=O)/C=C\C=N/Br

Atoms in the order of the SMILES: N5, C11, O9, C3, C1, C7, N8, Br13